## Reaction enthalpies from bond strengths, calculated (gas phase, 298.15 K, bond dissociation enthalpies in kcal/mol, ±0.5 kcal/mol)

C#CC1CC(=O)NC1=O + methane (C) -> CC1CC(=O)NC1=O + acetylene (C#C)
Broken: C-C in C#CC1CC(=O)NC1=O 115.8, C-H in methane (C) 104.7
Formed: C-C in CC1CC(=O)NC1=O 84.7, C-H in acetylene (C#C) 133.2
ΔH = 220.5 - 217.9 = 2.6 kcal/mol

CS(=O)(=O)CCCCN + chloromethane (CCl) -> methane (C) + CS(=O)(=O)C(Cl)CCCN
Broken: H-C in CS(=O)(=O)CCCCN 98.6, C-Cl in chloromethane (CCl) 83.6
Formed: H-C in methane (C) 104.7, C-Cl in CS(=O)(=O)C(Cl)CCCN 79.6
ΔH = 182.2 - 184.3 = -2.1 kcal/mol